Computed bonds broken and formed (isolated molecules, 298.15 K, bond dissociation enthalpies in kJ/mol, from a machine-learned potential, ±2 kJ/mol)

CC(CC#N)CC=O + O -> CC(CC=O)C(O)C#N + [H][H]; broken C-H in CC(CC#N)CC=O 394, O-H in O 496; formed C-O in CC(CC=O)C(O)C#N 357, H-H in [H][H] 435; ΔH 890 - 792 = 98 kJ/mol

CC(CN)C(F)(F)F + O -> NO + CC(C)C(F)(F)F; broken N-C in CC(CN)C(F)(F)F 360, O-H in O 496; formed N-O in NO 266, C-H in CC(C)C(F)(F)F 431; ΔH 856 - 697 = 159 kJ/mol

CC#CC(=O)CC(=O)c1ccc(F)cc1 + OO -> O=C(O)CC(=O)c1ccc(F)cc1 + CC#CO; broken C-C in CC#CC(=O)CC(=O)c1ccc(F)cc1 489, O-O in OO 210; formed C-O in O=C(O)CC(=O)c1ccc(F)cc1 458, C-O in CC#CO 504; ΔH 699 - 962 = -263 kJ/mol

COC(=O)N1CCC(Cl)CC1 + Cl -> COC(=O)Cl + ClC1CCNCC1; broken C-N in COC(=O)N1CCC(Cl)CC1 408, Cl-H in Cl 431; formed C-Cl in COC(=O)Cl 360, N-H in ClC1CCNCC1 400; ΔH 839 - 760 = 79 kJ/mol